Calculated positions (Å), relaxed molecules. Atoms in no particular order

atom  x (Å)   y (Å)   z (Å)
H1    -0.867  1.717   0.768
N2    -0.520  0.256   -0.648
C3    -1.082  1.155   -1.646
F4    1.257   -1.612  1.560
C5    0.137   -2.313  1.269
H6    -0.463  0.150   1.436
H7    -0.892  -1.299  -1.890
N8    1.861   3.180   -0.897
C9    -0.223  0.845   0.640
H10   -1.097  0.660   -2.613
F11   -0.777  -1.909  2.179
H12   -0.443  -3.128  -0.628
C13   -0.577  -1.081  -0.879
C14   -0.308  -2.179  -0.135
F15   0.407   -3.591  1.548
H16   -0.471  2.050   -1.732
H17   1.894   0.418   0.611
H18   -2.102  1.446   -1.383
C19   1.243   1.271   0.784
C20   1.605   2.337   -0.148
H21   1.420   1.624   1.800

Bonds of each atom but hydrogen, with their lengths:
N2: C3 1.456, C9 1.447, C13 1.358
C3: N2 1.456, H10 1.086, H16 1.087, H18 1.093
F4: C5 1.353
C5: F4 1.353, F11 1.352, C14 1.479, F15 1.336
N8: C20 1.156
C9: H1 1.092, N2 1.447, H6 1.084, C19 1.533
F11: C5 1.352
C13: N2 1.358, H7 1.081, C14 1.353
C14: C5 1.479, H12 1.078, C13 1.353
F15: C5 1.336
C19: C9 1.533, H17 1.087, C20 1.462, H21 1.090
C20: N8 1.156, C19 1.462

Double bond: C13=C14
Triple bond: N8#C20

C13=C14 Z: N2 and C5 on the same side

SMILES: CN(/C=C\C(F)(F)F)CCC#N

Atoms in the order of the SMILES: C3, N2, C13, C14, C5, F4, F11, F15, C9, C19, C20, N8

---

atom  x (Å)   y (Å)   z (Å)
C1    0.871   0.596   -0.733
Br2   2.223   -0.850  -0.393
O3    1.173   1.729   -0.047
C4    -0.580  -0.264  1.111
N5    -1.194  -1.403  1.476
H6    -0.678  -0.885  -0.972
C7    0.954   0.860   -2.175
C8    -0.494  0.006   -0.378
O9    -0.147  0.543   1.924
N10   0.952   1.051   -3.314
H11   -1.245  -1.621  2.455
H12   0.851   1.583   0.866
H13   -1.437  -2.104  0.804
H14   -1.249  0.757   -0.624

Bonds of each atom but hydrogen, with their lengths:
C1: Br2 2.009, O3 1.358, C7 1.468, C8 1.529
Br2: C1 2.009
O3: C1 1.358, H12 0.979
C4: N5 1.344, C8 1.516, O9 1.225
N5: C4 1.344, H11 1.004, H13 1.001
C7: C1 1.468, N10 1.155
C8: C1 1.529, C4 1.516, H6 1.087, H14 1.093
O9: C4 1.225
N10: C7 1.155

Double bond: C4=O9
Triple bond: C7#N10

SMILES: N#C[C@](O)(Br)CC(N)=O

Atoms in the order of the SMILES: N10, C7, C1, O3, Br2, C8, C4, N5, O9